Isomers, computed (isolated molecules, 298.15 K)

C8H6N6O2 (±0.03 eV):

{"isomer": "C[C@H](OC#Cc1nnno1)c1cncnn1", "delta_h_relative_to_the_lowest_isomer_listed_ev": 5.122}
{"isomer": "O=C(NC(=O)c1nc[nH]n1)c1cccnn1", "delta_h_relative_to_the_lowest_isomer_listed_ev": 0.000}
{"isomer": "CC(=O)c1onnc1C#Cc1nnn(C)n1", "delta_h_relative_to_the_lowest_isomer_listed_ev": 4.074}
{"isomer": "Nc1ccnc(OC(=O)c2cnnnc2)n1", "delta_h_relative_to_the_lowest_isomer_listed_ev": 0.714}

C13H22BrClN2S (±0.012 eV):

{"isomer": "Cl[C@H]1CS[C@@H]2CCC[C@@]12NCN1CCCC[C@H]1Br", "delta_h_relative_to_the_lowest_isomer_listed_ev": 0.393}
{"isomer": "Cl[C@H]1CS[C@@H]2CCC[C@]12NCN1CCCC[C@H]1Br", "delta_h_relative_to_the_lowest_isomer_listed_ev": 0.047}
{"isomer": "Cl[C@H]1CS[C@H]2CCC[C@@]12NCN1CCCC[C@H]1Br", "delta_h_relative_to_the_lowest_isomer_listed_ev": 0.000}
{"isomer": "Cl[C@H]1CS[C@@H]2CCC[C@]12NCN1CCCC[C@@H]1Br", "delta_h_relative_to_the_lowest_isomer_listed_ev": 0.030}

C4H3BrF3N (±0.008 eV):

{"isomer": "FC(F)(F)/N=C\\C=C\\Br", "delta_h_relative_to_the_lowest_isomer_listed_ev": 0.089}
{"isomer": "FC(F)(F)/N=C\\C=C/Br", "delta_h_relative_to_the_lowest_isomer_listed_ev": 0.118}
{"isomer": "FC(F)(F)/N=C/C=C\\Br", "delta_h_relative_to_the_lowest_isomer_listed_ev": 0.000}